Vibrations (computed, gas phase, harmonic)

C#C[C@H](CS)[C@H](S)OC(=O)[C@@H]1CC[C@@H](C(F)F)C1, C12H16F2O2S2

Frequencies (harmonic, cm-1): 17, 23, 32, 52, 61, 86, 98, 105, 126, 135, 156, 166, 200, 228, 245, 271, 275, 291, 300, 344, 383, 400, 428, 454, 500, 520, 554, 593, 657, 659, 662, 671, 689, 732, 762, 779, 839, 845, 856, 871, 891, 923, 937, 955, 975, 1000, 1009, 1029, 1038, 1080, 1090, 1105, 1132, 1137, 1146, 1182, 1212, 1216, 1244, 1268, 1278, 1284, 1296, 1313, 1318, 1332, 1340, 1348, 1351, 1373, 1386, 1390, 1419, 1432, 1468, 1495, 1500, 1517, 1794, 2177, 2697, 2711, 3025, 3049, 3056, 3062, 3072, 3083, 3091, 3106, 3113, 3124, 3130, 3134, 3141, 3461
Zero-point energy: 690.8 kJ/mol
Entropy at 298.15 K (vibrations below 60 cm^-1 counted as 60): 605.9 J/(mol K)
Rotational constants (GHz): 0.490, 0.218, 0.177

Nc1ccc([C@H](O)/C=C/c2ccc(Cl)cc2)cc1, C15H14ClNO

Frequencies (harmonic, cm-1): 17, 23, 28, 59, 95, 109, 169, 192, 208, 221, 264, 281, 288, 310, 347, 379, 399, 411, 415, 426, 478, 504, 544, 560, 621, 633, 643, 655, 715, 733, 747, 782, 830, 832, 837, 846, 854, 865, 889, 953, 963, 972, 978, 981, 1000, 1033, 1033, 1092, 1115, 1121, 1129, 1143, 1195, 1197, 1220, 1227, 1235, 1283, 1304, 1310, 1325, 1329, 1350, 1356, 1374, 1408, 1436, 1474, 1531, 1557, 1614, 1634, 1643, 1656, 1674, 1709, 2982, 3160, 3166, 3170, 3178, 3182, 3183, 3189, 3190, 3211, 3212, 3567, 3670, 3840
Zero-point energy: 667.9 kJ/mol
Entropy at 298.15 K (vibrations below 60 cm^-1 counted as 60): 544.3 J/(mol K)
Rotational constants (GHz): 0.927, 0.122, 0.114

Nc1ccc([C@H](O)/C=C\c2ccc(Cl)cc2)cc1, C15H14ClNO

Frequencies (harmonic, cm-1): 19, 30, 42, 65, 87, 114, 166, 182, 205, 258, 284, 299, 319, 331, 359, 375, 409, 416, 420, 431, 476, 530, 556, 585, 608, 629, 640, 650, 687, 729, 745, 773, 808, 828, 832, 846, 847, 864, 886, 956, 970, 978, 993, 1002, 1025, 1034, 1036, 1062, 1094, 1119, 1126, 1144, 1195, 1201, 1204, 1228, 1241, 1279, 1306, 1311, 1317, 1337, 1355, 1372, 1388, 1428, 1454, 1477, 1531, 1559, 1609, 1634, 1643, 1657, 1675, 1692, 3028, 3147, 3167, 3170, 3171, 3181, 3184, 3188, 3191, 3211, 3212, 3569, 3672, 3812
Zero-point energy: 669.1 kJ/mol
Entropy at 298.15 K (vibrations below 60 cm^-1 counted as 60): 539.7 J/(mol K)
Rotational constants (GHz): 0.966, 0.134, 0.129

CCc1ccc2ccc(CN)cc2n1, C12H14N2

Frequencies (harmonic, cm-1): 26, 44, 88, 99, 181, 196, 209, 238, 288, 315, 347, 367, 428, 444, 472, 487, 530, 628, 636, 696, 702, 763, 784, 802, 802, 816, 850, 863, 916, 948, 966, 981, 992, 995, 1003, 1069, 1083, 1096, 1140, 1159, 1174, 1203, 1224, 1241, 1273, 1286, 1309, 1336, 1366, 1378, 1410, 1411, 1426, 1469, 1487, 1490, 1505, 1514, 1516, 1551, 1608, 1649, 1658, 1677, 3004, 3038, 3052, 3060, 3104, 3120, 3127, 3173, 3174, 3186, 3194, 3201, 3501, 3590
Zero-point energy: 622.8 kJ/mol
Entropy at 298.15 K (vibrations below 60 cm^-1 counted as 60): 464.2 J/(mol K)
Rotational constants (GHz): 1.660, 0.364, 0.315

FC(F)(F)[P@H]C[C@H]1CO1, C4H6F3OP

Frequencies (harmonic, cm-1): 41, 65, 96, 150, 198, 282, 298, 375, 411, 432, 529, 543, 706, 744, 756, 822, 851, 873, 914, 987, 1063, 1119, 1159, 1162, 1164, 1181, 1202, 1222, 1265, 1301, 1440, 1466, 1538, 2423, 3045, 3099, 3115, 3130, 3213
Zero-point energy: 265.5 kJ/mol
Entropy at 298.15 K (vibrations below 60 cm^-1 counted as 60): 404.9 J/(mol K)
Rotational constants (GHz): 2.392, 0.934, 0.791

O=C(Nc1ncnc(SCO)n1)c1cc2nnsc2nn1, C9H6N8O2S2

Frequencies (harmonic, cm-1): 25, 31, 52, 66, 89, 99, 117, 149, 178, 210, 220, 225, 244, 298, 300, 350, 387, 417, 424, 441, 472, 508, 516, 525, 567, 604, 622, 639, 664, 680, 702, 741, 755, 770, 770, 799, 815, 832, 892, 923, 956, 984, 993, 1003, 1018, 1100, 1110, 1141, 1172, 1181, 1215, 1238, 1249, 1264, 1292, 1340, 1354, 1361, 1399, 1420, 1441, 1464, 1478, 1534, 1560, 1566, 1618, 1632, 1771, 3059, 3130, 3195, 3228, 3555, 3698
Zero-point energy: 453.6 kJ/mol
Entropy at 298.15 K (vibrations below 60 cm^-1 counted as 60): 564.0 J/(mol K)
Rotational constants (GHz): 0.757, 0.106, 0.094